## Isomers, computed (gas phase, 298.15 K)

### C4H4BrF2NO (±0.8 kJ/mol)

isomer              relative enthalpy (kJ/mol)
O=C(CBr)/N=C/C(F)F  0.0
O=C(CBr)/N=C\C(F)F  7.0

### C15H13NS (±3 kJ/mol)

isomer                          relative enthalpy (kJ/mol)
CSc1cccc2cc(-c3ccccc3)[nH]c12   0.0
Sc1cc2cccc(Cc3ccccc3)c2[nH]1    5.3
c1csc(CNc2ccc3ccccc3c2)c1       39.8
C(=N\c1ccc2c(c1)CCS2)/c1ccccc1  50.8

### C14H13FO (±3 kJ/mol)

isomer                       relative enthalpy (kJ/mol)
OCCc1cccc(-c2ccc(F)cc2)c1    0.0
OCCc1ccc(-c2ccc(F)cc2)cc1    0.4
COc1ccc(-c2cccc(CF)c2)cc1    41.6
COCc1cccc(-c2ccc(F)cc2)c1    47.8
COCc1ccc(-c2ccc(F)cc2)cc1    48.4
Fc1ccc(-c2ccc(C3CCC3)o2)cc1  114.4

### C14H15ClO2 (±1.1 kJ/mol)

isomer                                  relative enthalpy (kJ/mol)
CC(=O)O[C@@H]1CCC=C[C@H]1c1ccc(Cl)cc1   0.0
CC(=O)O[C@@H]1CCC=C[C@@H]1c1ccc(Cl)cc1  2.5

### C18H31NS (±1.3 kJ/mol)

isomer                                                     relative enthalpy (kJ/mol)
CN(C)[C@@H]1CC[C@@H](/C=C\[C@@H]2CCCS2)[C@@H]2CCC[C@@]21C  0.0
CN(C)[C@@H]1CC[C@@H](/C=C/[C@H]2CCCS2)[C@@H]2CCC[C@@]21C   1.9
CN(C)[C@@H]1CC[C@@H](/C=C/[C@@H]2CCCS2)[C@@H]2CCC[C@]21C   8.2
CN(C)[C@@H]1CC[C@@H](/C=C/[C@H]2CCCS2)[C@@H]2CCC[C@]21C    8.6

### C9H17N (±0.8 kJ/mol)

isomer                     relative enthalpy (kJ/mol)
C=CC[C@@H]1CC[C@H]1N(C)C   0.0
C=CC[C@@H]1CC[C@@H]1N(C)C  4.5